## Acidities (calculated, gas phase, 298.15 K, from a machine-learned potential, ±0.5 kcal/mol)

### COCNc1cccc(C)c1

| ion formed | atom | deprotonation enthalpy (kcal/mol) |
| --- | --- | --- |
| COC[N-]c1cccc(C)c1 | N | 361.3 |

### O=CCC(=O)OCCl

| ion formed | atom | deprotonation enthalpy (kcal/mol) |
| --- | --- | --- |
| O=C[CH-]C(=O)OCCl | C | 329.6 |

### CNC(=O)OCC(N)=O

| ion formed | atom | deprotonation enthalpy (kcal/mol) |
| --- | --- | --- |
| C[N-]C(=O)OCC(N)=O | N | 349.5 |
| CNC(=O)OCC([NH-])=O | N | 351.4 |
| CNC(=O)O[CH-]C(N)=O | C | 366.4 |

### COC(N)NC(=O)c1ccccc1

| ion formed | atom | deprotonation enthalpy (kcal/mol) |
| --- | --- | --- |
| COC(N)[N-]C(=O)c1ccccc1 | N | 347.3 |
| COC([NH-])NC(=O)c1ccccc1 | N | 375.1 |

### C=C(Cl)C=CC(N)=O

| ion formed | atom | deprotonation enthalpy (kcal/mol) |
| --- | --- | --- |
| C=C(Cl)C=CC([NH-])=O | N | 353.0 |